Computed conformers (gas phase, atoms numbered as in the SMILES, hydrogens last, from a machine-learned potential, ±0.4 kJ/mol)

C1COC[C@@H]2CCOCC[C@H]2C1

| conformer | shape | ΔE (kJ/mol) |
| --- | --- | --- |
| 1 | differs in other angles | 0.00 |
| 2 | differs in other angles | 5.28 |
| 3 | differs in other angles | 7.19 |
| 4 | differs in other angles | 9.12 |

C1COC[C@@H]2OCS[C@@H]2C1

| conformer | shape | ΔE (kJ/mol) |
| --- | --- | --- |
| 1 | differs in other angles | 0.00 |
| 2 | differs in other angles | 8.34 |
| 3 | differs in other angles | 8.66 |
| 4 | differs in other angles | 16.13 |
| 5 | differs in other angles | 28.49 |

C1COC[C@@H]2OCS[C@H]2C1

| conformer | shape | ΔE (kJ/mol) |
| --- | --- | --- |
| 1 | differs in other angles | 0.00 |
| 2 | differs in other angles | 6.31 |
| 3 | differs in other angles | 11.12 |
| 4 | differs in other angles | 14.03 |

C1COCC[C@@H](CNC2OCCO2)C1

| conformer | shape | ΔE (kJ/mol) |
| --- | --- | --- |
| 1 | C5-C6-C7-N8 -65°; C6-C7-N8-C9 171°; C7-N8-C9-O10 -69° | 0.00 |
| 2 | C5-C6-C7-N8 176°; C6-C7-N8-C9 79°; C7-N8-C9-O10 -75° | 3.57 |
| 3 | C5-C6-C7-N8 -176°; C6-C7-N8-C9 168°; C7-N8-C9-O10 -68° | 4.99 |
| 4 | C5-C6-C7-N8 -178°; C6-C7-N8-C9 61°; C7-N8-C9-O10 165° | 5.09 |
| 5 | C5-C6-C7-N8 -56°; C6-C7-N8-C9 167°; C7-N8-C9-O10 49° | 8.02 |

C1COCC[C@@H](O[C@@H]2CCC[C@@H]3CC[C@@H]32)C1

| conformer | shape | ΔE (kJ/mol) |
| --- | --- | --- |
| 1 | C5-C6-O7-C8 -173°; C6-O7-C8-C9 -176° | 0.00 |
| 2 | C5-C6-O7-C8 -83°; C6-O7-C8-C9 -85° | 0.38 |
| 3 | C5-C6-O7-C8 -173°; C6-O7-C8-C9 -175° | 8.44 |
| 4 | C5-C6-O7-C8 -84°; C6-O7-C8-C9 -84° | 9.39 |
| 5 | C5-C6-O7-C8 -66°; C6-O7-C8-C9 -63° | 10.79 |

C1COCC[C@@H](O[C@H]2CCC[C@@H]3CC[C@@H]32)C1

| conformer | shape | ΔE (kJ/mol) |
| --- | --- | --- |
| 1 | C5-C6-O7-C8 -74°; C6-O7-C8-C9 176° | 0.00 |
| 2 | C5-C6-O7-C8 -148°; C6-O7-C8-C9 83° | 2.01 |
| 3 | C5-C6-O7-C8 -84°; C6-O7-C8-C9 156° | 7.56 |
| 4 | C5-C6-O7-C8 -152°; C6-O7-C8-C9 82° | 7.56 |
| 5 | C5-C6-O7-C8 -86°; C6-O7-C8-C9 151° | 9.07 |